A distorted molecule, calculated positions (Å), displacements from the relaxed shape (Å), forces (eV/Å, ±0.009) and work on the way back, half of force times distance (eV). Atoms in the order of the SMILES, hydrogens last

COC(=O)OCNC(C)=O

atom x y z dx dy dz Fx Fy Fz work
C1 3.026 -1.952 0.831 0.037 0.036 -0.030 -4.380 -1.119 -1.333 0.081
O2 2.571 -0.643 0.403 -0.053 0.057 0.050 1.665 -0.586 0.124 0.058
C3 1.494 -0.637 -0.320 0.028 0.044 -0.029 -2.656 -4.846 0.387 0.149
O4 0.734 -1.645 -0.491 -0.005 -0.014 -0.029 2.243 2.746 0.291 0.029
O5 1.262 0.540 -0.757 0.028 -0.017 -0.042 -0.087 1.699 -0.777 -0.001
C6 0.021 0.669 -1.423 0.021 -0.020 0.028 -1.147 0.713 -3.350 0.066
N7 -1.101 0.499 -0.567 0.047 -0.009 0.072 0.593 -1.189 -0.695 0.006
C8 -1.741 1.613 -0.077 0.026 0.044 -0.050 -4.015 -9.743 4.053 0.368
C9 -2.965 1.176 0.918 -0.036 -0.027 0.058 0.327 3.012 -2.633 0.123
O10 -1.405 2.666 -0.235 0.025 -0.051 -0.013 2.481 8.985 -1.704 0.187
H11 2.252 -2.323 1.523 0.022 0.032 -0.022 0.327 -0.007 -0.247 -0.006
H12 3.063 -2.712 0.010 -0.046 -0.017 -0.033 0.300 1.066 0.503 0.024
H13 3.865 -1.813 1.363 -0.065 0.023 -0.013 3.134 0.556 1.338 0.104
H14 -0.089 -0.091 -2.339 -0.097 -0.054 -0.082 0.685 1.569 2.128 0.163
H15 0.037 1.754 -1.836 0.025 0.047 -0.018 -0.126 -2.006 0.820 0.056
H16 -1.320 -0.486 -0.346 0.062 -0.055 0.025 -0.083 1.348 -0.030 0.040
H17 -2.933 0.168 1.181 -0.006 0.013 0.030 -0.010 -1.573 0.314 0.005
H18 -2.904 1.828 1.797 -0.002 -0.004 0.053 -0.142 -0.180 -0.320 0.008
H19 -3.881 1.430 0.292 -0.029 0.015 -0.031 0.892 -0.443 1.130 0.034

Sum of the work: 1.495 eV. Energy above the relaxed shape: 1.491 eV